**Acidities (computed, isolated molecules, 298.15 K, ±0.5 kcal/mol)**

**O=CC1CC([N+](=O)[O-])C(=O)O1**

| ion formed | atom | deprotonation enthalpy (kcal/mol) |
| --- | --- | --- |
| O=CC1C[C-]([N+](=O)[O-])C(=O)O1 | C | 326.4 |
| O=C[C-]1CC([N+](=O)[O-])C(=O)O1 | C | 342.0 |

**C[Si](C)(C)CCCN**

| ion formed | atom | deprotonation enthalpy (kcal/mol) |
| --- | --- | --- |
| C[Si](C)(C)CCC[NH-] | N | 392.6 |